# Heats of reaction (computed, gas phase, 298.15 K, from a machine-learned potential, ±3 kJ/mol)

reaction: ΔH (kJ/mol)
- CS(=O)C1C=CC=CC=C1 + bromine (BrBr) → CS(=O)C1C=CC=CC(Br)C1Br: -89
- CS(=O)C1C=CC=CC=C1 + hydrogen chloride (Cl) → CS(=O)C1C=CC=CC(Cl)C1: -35
- CS(=O)C1C=CC=CC=C1 + chlorine (ClCl) → O=S(CCl)C1C=CC=CC=C1 + hydrogen chloride (Cl): -105
- CS(=O)C1C=CC=CC=C1 + hydrogen ([H][H]) → CS(=O)C1C=CC=CCC1: -98
- O=C(O)c1c[nH]c(CO)n1 + methane (C) → methanol (CO) + Cc1nc(C(=O)O)c[nH]1: 20
- O=C(O)c1c[nH]c(CO)n1 + methanol (CO) → COC(=O)c1c[nH]c(CO)n1 + water (O): -12
- O=C(O)c1c[nH]c(CO)n1 + methane (C) → Cc1c[nH]c(CO)n1 + formic acid (O=CO): 43
- O=C(O)c1c[nH]c(CO)n1 + chlorine (ClCl) → O=C(O)c1nc(CO)[nH]c1Cl + hydrogen chloride (Cl): -100